# Calculated bond dissociation enthalpies (gas phase, 298.15 K, some bonds left out, ±0.5 kcal/mol)

## OCN1CCC(Br)CC1

bond,radicals formed,bond dissociation enthalpy (kcal/mol)
C-Br,OCN1CC[CH]CC1 + bromine atom ([Br]),72.0
C-N,[CH2]O + BrC1CC[N]CC1,82.6
C-O,hydroxyl radical ([OH]) + [CH2]N1CCC(Br)CC1,90.5
C-H,OCN1[CH]CC(Br)CC1 + hydrogen atom ([H]),93.0
C-H,O[CH]N1CCC(Br)CC1 + hydrogen atom ([H]),93.9
C-H,OCN1CC[C](Br)CC1 + hydrogen atom ([H]),97.6
O-H,[O]CN1CCC(Br)CC1 + hydrogen atom ([H]),104.9

## CCOc1cccc(SC)c1

bond,radicals formed,bond dissociation enthalpy (kcal/mol)
C-O,ethyl radical ([CH2]C) + CSc1cccc([O])c1,66.7
C-S,CCOc1cccc([S])c1 + methyl radical ([CH3]),66.9
C-S,CCOc1c[c]ccc1 + C[S],86.3
C-C,methyl radical ([CH3]) + [CH2]Oc1cccc(SC)c1,89.0
C-H,[CH2]Sc1cccc(OCC)c1 + hydrogen atom ([H]),94.0
C-H,C[CH]Oc1cccc(SC)c1 + hydrogen atom ([H]),96.2
C-O,CC[O] + CSc1c[c]ccc1,102.2
C-H,[CH2]COc1cccc(SC)c1 + hydrogen atom ([H]),102.8
C-H,CCOc1c[c]cc(SC)c1 + hydrogen atom ([H]),112.3
C-H,CCOc1cc[c]c(SC)c1 + hydrogen atom ([H]),113.3
C-H,CCOc1[c]c(SC)ccc1 + hydrogen atom ([H]),113.3
C-H,CCOc1[c]ccc(SC)c1 + hydrogen atom ([H]),113.3

## CN(C)c1cccc(S(=O)(=O)NCCO)c1

bond,radicals formed,bond dissociation enthalpy (kcal/mol)
C-N,methyl radical ([CH3]) + C[N]c1cccc(S(=O)(=O)NCCO)c1,72.2
N-S,CN(C)c1cccc([S](=O)=O)c1 + [NH]CCO,74.6
C-C,[CH2]NS(=O)(=O)c1cccc(N(C)C)c1 + [CH2]O,84.6
C-S,CN(C)c1c[c]ccc1 + O=[S](=O)NCCO,86.7
C-H,[CH2]N(C)c1cccc(S(=O)(=O)NCCO)c1 + hydrogen atom ([H]),91.7
C-N,CN(C)c1cccc(S([NH])(=O)=O)c1 + [CH2]CO,92.1
C-H,CN(C)c1cccc(S(=O)(=O)NC[CH]O)c1 + hydrogen atom ([H]),93.9
C-H,CN(C)c1cccc(S(=O)(=O)N[CH]CO)c1 + hydrogen atom ([H]),95.2
C-O,[CH2]CNS(=O)(=O)c1cccc(N(C)C)c1 + hydroxyl radical ([OH]),96.8
C-N,C[N]C + O=S(=O)(NCCO)c1c[c]ccc1,96.9
N-H,CN(C)c1cccc(S(=O)(=O)[N]CCO)c1 + hydrogen atom ([H]),101.4
O-H,CN(C)c1cccc(S(=O)(=O)NCC[O])c1 + hydrogen atom ([H]),106.9
C-H,CN(C)c1[c]ccc(S(=O)(=O)NCCO)c1 + hydrogen atom ([H]),111.7
C-H,CN(C)c1c[c]cc(S(=O)(=O)NCCO)c1 + hydrogen atom ([H]),112.6
C-H,CN(C)c1[c]c(S(=O)(=O)NCCO)ccc1 + hydrogen atom ([H]),112.8
C-H,CN(C)c1cc[c]c(S(=O)(=O)NCCO)c1 + hydrogen atom ([H]),115.8

## OCc1cc(-c2ccccc2)on1

bond,radicals formed,bond dissociation enthalpy (kcal/mol)
C-H,O[CH]c1cc(-c2ccccc2)on1 + hydrogen atom ([H]),83.2
C-O,hydroxyl radical ([OH]) + [CH2]c1cc(-c2ccccc2)on1,84.2
C-C,[CH2]O + [c]1cc(-c2ccccc2)on1,104.9
O-H,[O]Cc1cc(-c2ccccc2)on1 + hydrogen atom ([H]),106.0
C-H,OCc1cc(-c2c[c]ccc2)on1 + hydrogen atom ([H]),113.0
C-H,OCc1cc(-c2cc[c]cc2)on1 + hydrogen atom ([H]),113.1
C-H,OCc1cc(-c2[c]cccc2)on1 + hydrogen atom ([H]),114.0
C-H,OCc1[c]c(-c2ccccc2)on1 + hydrogen atom ([H]),121.3
C-C,OCc1c[c]on1 + phenyl radical ([c]1ccccc1),126.3